**Computed isomers (gas phase, 298.15 K)**

**C2H7FO2Si (±0.013 eV)**

isomer	relative enthalpy (eV)
OC(O)(F)C[SiH3]	2.300
CO[SiH2]OCF	0.840
OCCO[SiH2]F	0.000

**C9H11NO2 (±0.02 eV)**

isomer	relative enthalpy (eV)
CCc1ccnc(C(=O)OC)c1	0.650
CC(C)c1ccnc(C(=O)O)c1	0.000
CC(C)c1cc(C(=O)O)ccn1	0.066
CCc1ccnc(OC(C)=O)c1	0.412
CCc1cc(OC(C)=O)ccn1	0.510
CCc1cc(C(=O)OC)ccn1	0.554

**C8H13FN2OS (±0.01 eV)**

isomer	relative enthalpy (eV)
C=CN1C[C@@](F)(NO)[C@](S)(C=C)C1	0.000
C=CN1C[C@@](S)(C=C)[C@@](F)(NO)C1	0.003